Bond dissociation enthalpies of O=CC=CC(=O)O (calculated, isolated molecules, 298.15 K, from a machine-learned potential, ±0.019 eV):

| bond | radicals formed | bond dissociation enthalpy (eV) |
| --- | --- | --- |
| C-H | O=[C]C=CC(=O)O + [H] (hydrogen atom) | 3.463 |
| C-C | [CH]=O (formyl radical) + [CH]=CC(=O)O | 4.161 |
| C-C | [CH]=CC=O + O=[C]O | 4.475 |
| C-O | O=[C]C=CC=O + [OH] (hydroxyl radical) | 4.749 |
| O-H | [O]C(=O)C=CC=O + [H] (hydrogen atom) | 4.805 |
| C-H | O=C[C]=CC(=O)O + [H] (hydrogen atom) | 4.812 |
| C-H | O=CC=[C]C(=O)O + [H] (hydrogen atom) | 4.893 |